Reaction thermochemistry, computed (gas phase, 298.15 K, from a machine-learned potential, ±3 kJ/mol)

reaction                                                                                                       type                                          heat of reaction (kJ/mol)  ΔG (kJ/mol)
CSC1CCC(Cl)CC1S + water (O) -> CSC1CCC(O)CC1S + hydrogen chloride (Cl)                                         exchange of chlorine for hydroxyl             24                         26
COCCCCl + water (O) -> COCCCO + hydrogen chloride (Cl)                                                         exchange of chlorine for hydroxyl             22                         26
O=C(O)C1CC(C(F)(F)F)CCN1 + methane (C) -> CC1CCNC(C(=O)O)C1 + fluoroform (FC(F)F)                              exchange of groups with methane               36                         30
FCNCS + chlorine (ClCl) -> FC(Cl)NCS + hydrogen chloride (Cl)                                                  chlorination of a saturated carbon            -121                       -118
CC(=CN(C)C)CO + hydrogen bromide (Br) -> CC(CO)C(Br)N(C)C                                                      addition of hydrogen bromide to the C=C bond  -89                        -39
CC(=O)C1CCCC(C(=O)Cn2cncn2)O1 + chlorine (ClCl) -> CC(=O)C1(Cl)CCCC(C(=O)Cn2cncn2)O1 + hydrogen chloride (Cl)  chlorination of a saturated carbon            -134                       -133